# Bond lengths and angles (calculated, isolated molecules, atoms numbered as in the SMILES, hydrogens last)

## C=CCC(=C)CO/C=C\P(C)C

{"bond": "C1=C2", "length_angstrom": 1.332}
{"bond": "C2-C3", "length_angstrom": 1.502}
{"bond": "C3-C4", "length_angstrom": 1.506}
{"bond": "C4=C5", "length_angstrom": 1.334}
{"bond": "C4-C6", "length_angstrom": 1.502}
{"bond": "C6-O7", "length_angstrom": 1.427}
{"bond": "O7-C8", "length_angstrom": 1.360}
{"bond": "C8=C9", "length_angstrom": 1.335}
{"bond": "C9-P10", "length_angstrom": 1.813}
{"bond": "P10-C11", "length_angstrom": 1.837}
{"bond": "P10-C12", "length_angstrom": 1.839}
{"bond": "C1-H13", "length_angstrom": 1.081}
{"bond": "C1-H14", "length_angstrom": 1.083}
{"bond": "C2-H15", "length_angstrom": 1.085}
{"bond": "C3-H16", "length_angstrom": 1.093}
{"bond": "C3-H17", "length_angstrom": 1.091}
{"bond": "C5-H18", "length_angstrom": 1.081}
{"bond": "C5-H19", "length_angstrom": 1.082}
{"bond": "C6-H20", "length_angstrom": 1.093}
{"bond": "C6-H21", "length_angstrom": 1.089}
{"bond": "C8-H22", "length_angstrom": 1.085}
{"bond": "C9-H23", "length_angstrom": 1.083}
{"bond": "C11-H24", "length_angstrom": 1.089}
{"bond": "C11-H25", "length_angstrom": 1.089}
{"bond": "C11-H26", "length_angstrom": 1.091}
{"bond": "C12-H27", "length_angstrom": 1.090}
{"bond": "C12-H28", "length_angstrom": 1.090}
{"bond": "C12-H29", "length_angstrom": 1.088}

{"angle": "C1-C2-C3", "value_degrees": 123.7}
{"angle": "C2-C3-C4", "value_degrees": 112.1}
{"angle": "C3-C4-C5", "value_degrees": 123.1}
{"angle": "C3-C4-C6", "value_degrees": 116.1}
{"angle": "C5-C4-C6", "value_degrees": 120.8}
{"angle": "C4-C6-O7", "value_degrees": 111.8}
{"angle": "C6-O7-C8", "value_degrees": 114.2}
{"angle": "O7-C8-C9", "value_degrees": 120.5}
{"angle": "C8-C9-P10", "value_degrees": 122.3}
{"angle": "C9-P10-C11", "value_degrees": 98.6}
{"angle": "C9-P10-C12", "value_degrees": 100.8}
{"angle": "C11-P10-C12", "value_degrees": 99.5}

## CC(=O)C/C=N\OC(=O)Cc1ccc(N)cc1

{"bond": "C1-C2", "length_angstrom": 1.503}
{"bond": "C2=O3", "length_angstrom": 1.209}
{"bond": "C2-C4", "length_angstrom": 1.532}
{"bond": "C4-C5", "length_angstrom": 1.495}
{"bond": "C5=N6", "length_angstrom": 1.276}
{"bond": "N6-O7", "length_angstrom": 1.415}
{"bond": "O7-C8", "length_angstrom": 1.373}
{"bond": "C8=O9", "length_angstrom": 1.197}
{"bond": "C8-C10", "length_angstrom": 1.507}
{"bond": "C10-C11", "length_angstrom": 1.513}
{"bond": "C11:C12", "length_angstrom": 1.395}
{"bond": "C12:C13", "length_angstrom": 1.387}
{"bond": "C13:C14", "length_angstrom": 1.397}
{"bond": "C14-N15", "length_angstrom": 1.395}
{"bond": "C14:C16", "length_angstrom": 1.396}
{"bond": "C16:C17", "length_angstrom": 1.389}
{"bond": "C17:C11", "length_angstrom": 1.392}
{"bond": "C1-H18", "length_angstrom": 1.090}
{"bond": "C1-H19", "length_angstrom": 1.085}
{"bond": "C1-H20", "length_angstrom": 1.092}
{"bond": "C4-H21", "length_angstrom": 1.088}
{"bond": "C4-H22", "length_angstrom": 1.086}
{"bond": "C5-H23", "length_angstrom": 1.083}
{"bond": "C10-H24", "length_angstrom": 1.086}
{"bond": "C10-H25", "length_angstrom": 1.088}
{"bond": "C12-H26", "length_angstrom": 1.083}
{"bond": "C13-H27", "length_angstrom": 1.083}
{"bond": "N15-H28", "length_angstrom": 1.006}
{"bond": "N15-H29", "length_angstrom": 1.006}
{"bond": "C16-H30", "length_angstrom": 1.083}
{"bond": "C17-H31", "length_angstrom": 1.082}

{"angle": "C1-C2-O3", "value_degrees": 122.8}
{"angle": "C1-C2-C4", "value_degrees": 117.0}
{"angle": "O3-C2-C4", "value_degrees": 120.2}
{"angle": "C2-C4-C5", "value_degrees": 110.6}
{"angle": "C4-C5-N6", "value_degrees": 127.8}
{"angle": "C5-N6-O7", "value_degrees": 110.1}
{"angle": "N6-O7-C8", "value_degrees": 114.3}
{"angle": "O7-C8-O9", "value_degrees": 116.7}
{"angle": "O7-C8-C10", "value_degrees": 118.0}
{"angle": "O9-C8-C10", "value_degrees": 125.0}
{"angle": "C8-C10-C11", "value_degrees": 109.2}
{"angle": "C10-C11-C12", "value_degrees": 120.1}
{"angle": "C10-C11-C17", "value_degrees": 121.7}
{"angle": "C12-C11-C17", "value_degrees": 118.2}

## C[S@@](=O)C1=C[C@@H]1c1ccc(N)cc1

{"bond": "C1-S2", "length_angstrom": 1.800}
{"bond": "S2=O3", "length_angstrom": 1.475}
{"bond": "S2-C4", "length_angstrom": 1.749}
{"bond": "C4=C5", "length_angstrom": 1.297}
{"bond": "C5-C6", "length_angstrom": 1.509}
{"bond": "C6-C7", "length_angstrom": 1.489}
{"bond": "C7:C8", "length_angstrom": 1.393}
{"bond": "C8:C9", "length_angstrom": 1.389}
{"bond": "C9:C10", "length_angstrom": 1.395}
{"bond": "C10-N11", "length_angstrom": 1.397}
{"bond": "C10:C12", "length_angstrom": 1.397}
{"bond": "C12:C13", "length_angstrom": 1.387}
{"bond": "C6-C4", "length_angstrom": 1.511}
{"bond": "C13:C7", "length_angstrom": 1.395}
{"bond": "C1-H14", "length_angstrom": 1.087}
{"bond": "C1-H15", "length_angstrom": 1.087}
{"bond": "C1-H16", "length_angstrom": 1.088}
{"bond": "C5-H17", "length_angstrom": 1.074}
{"bond": "C6-H18", "length_angstrom": 1.087}
{"bond": "C8-H19", "length_angstrom": 1.083}
{"bond": "C9-H20", "length_angstrom": 1.082}
{"bond": "N11-H21", "length_angstrom": 1.006}
{"bond": "N11-H22", "length_angstrom": 1.006}
{"bond": "C12-H23", "length_angstrom": 1.083}
{"bond": "C13-H24", "length_angstrom": 1.083}

{"angle": "C1-S2-O3", "value_degrees": 107.4}
{"angle": "C1-S2-C4", "value_degrees": 94.9}
{"angle": "O3-S2-C4", "value_degrees": 108.8}
{"angle": "S2-C4-C5", "value_degrees": 146.9}
{"angle": "S2-C4-C6", "value_degrees": 146.3}
{"angle": "C5-C4-C6", "value_degrees": 64.5}
{"angle": "C4-C5-C6", "value_degrees": 64.7}
{"angle": "C5-C6-C7", "value_degrees": 121.0}
{"angle": "C5-C6-C4", "value_degrees": 50.9}
{"angle": "C7-C6-C4", "value_degrees": 121.3}
{"angle": "C6-C7-C8", "value_degrees": 120.1}
{"angle": "C6-C7-C13", "value_degrees": 122.0}
{"angle": "C8-C7-C13", "value_degrees": 117.9}
{"angle": "C7-C8-C9", "value_degrees": 121.4}

## C=C[C@@H](O/C=C/CF)c1ccccc1

{"bond": "C1=C2", "length_angstrom": 1.330}
{"bond": "C2-C3", "length_angstrom": 1.497}
{"bond": "C3-O4", "length_angstrom": 1.429}
{"bond": "O4-C5", "length_angstrom": 1.350}
{"bond": "C5=C6", "length_angstrom": 1.336}
{"bond": "C6-C7", "length_angstrom": 1.483}
{"bond": "C7-F8", "length_angstrom": 1.397}
{"bond": "C3-C9", "length_angstrom": 1.513}
{"bond": "C9:C10", "length_angstrom": 1.392}
{"bond": "C10:C11", "length_angstrom": 1.390}
{"bond": "C11:C12", "length_angstrom": 1.391}
{"bond": "C12:C13", "length_angstrom": 1.391}
{"bond": "C13:C14", "length_angstrom": 1.390}
{"bond": "C14:C9", "length_angstrom": 1.392}
{"bond": "C1-H15", "length_angstrom": 1.080}
{"bond": "C1-H16", "length_angstrom": 1.082}
{"bond": "C2-H17", "length_angstrom": 1.084}
{"bond": "C3-H18", "length_angstrom": 1.094}
{"bond": "C5-H19", "length_angstrom": 1.082}
{"bond": "C6-H20", "length_angstrom": 1.080}
{"bond": "C7-H21", "length_angstrom": 1.089}
{"bond": "C7-H22", "length_angstrom": 1.090}
{"bond": "C10-H23", "length_angstrom": 1.083}
{"bond": "C11-H24", "length_angstrom": 1.081}
{"bond": "C12-H25", "length_angstrom": 1.081}
{"bond": "C13-H26", "length_angstrom": 1.081}
{"bond": "C14-H27", "length_angstrom": 1.081}

{"angle": "C1-C2-C3", "value_degrees": 123.3}
{"angle": "C2-C3-O4", "value_degrees": 106.1}
{"angle": "C2-C3-C9", "value_degrees": 110.9}
{"angle": "O4-C3-C9", "value_degrees": 111.9}
{"angle": "C3-O4-C5", "value_degrees": 117.1}
{"angle": "O4-C5-C6", "value_degrees": 128.6}
{"angle": "C5-C6-C7", "value_degrees": 119.7}
{"angle": "C6-C7-F8", "value_degrees": 110.6}
{"angle": "C3-C9-C10", "value_degrees": 119.6}
{"angle": "C3-C9-C14", "value_degrees": 120.9}
{"angle": "C10-C9-C14", "value_degrees": 119.5}
{"angle": "C9-C10-C11", "value_degrees": 120.4}
{"angle": "C10-C11-C12", "value_degrees": 119.9}
{"angle": "C11-C12-C13", "value_degrees": 119.8}

## C=C[C@@H](O/C=C\CF)c1ccccc1

{"bond": "C1=C2", "length_angstrom": 1.330}
{"bond": "C2-C3", "length_angstrom": 1.501}
{"bond": "C3-O4", "length_angstrom": 1.434}
{"bond": "O4-C5", "length_angstrom": 1.360}
{"bond": "C5=C6", "length_angstrom": 1.333}
{"bond": "C6-C7", "length_angstrom": 1.485}
{"bond": "C7-F8", "length_angstrom": 1.397}
{"bond": "C3-C9", "length_angstrom": 1.507}
{"bond": "C9:C10", "length_angstrom": 1.394}
{"bond": "C10:C11", "length_angstrom": 1.389}
{"bond": "C11:C12", "length_angstrom": 1.392}
{"bond": "C12:C13", "length_angstrom": 1.390}
{"bond": "C13:C14", "length_angstrom": 1.392}
{"bond": "C14:C9", "length_angstrom": 1.391}
{"bond": "C1-H15", "length_angstrom": 1.080}
{"bond": "C1-H16", "length_angstrom": 1.081}
{"bond": "C2-H17", "length_angstrom": 1.083}
{"bond": "C3-H18", "length_angstrom": 1.097}
{"bond": "C5-H19", "length_angstrom": 1.084}
{"bond": "C6-H20", "length_angstrom": 1.080}
{"bond": "C7-H21", "length_angstrom": 1.087}
{"bond": "C7-H22", "length_angstrom": 1.090}
{"bond": "C10-H23", "length_angstrom": 1.081}
{"bond": "C11-H24", "length_angstrom": 1.081}
{"bond": "C12-H25", "length_angstrom": 1.081}
{"bond": "C13-H26", "length_angstrom": 1.081}
{"bond": "C14-H27", "length_angstrom": 1.083}

{"angle": "C1-C2-C3", "value_degrees": 125.2}
{"angle": "C2-C3-O4", "value_degrees": 105.4}
{"angle": "C2-C3-C9", "value_degrees": 114.2}
{"angle": "O4-C3-C9", "value_degrees": 112.0}
{"angle": "C3-O4-C5", "value_degrees": 114.5}
{"angle": "O4-C5-C6", "value_degrees": 122.1}
{"angle": "C5-C6-C7", "value_degrees": 123.7}
{"angle": "C6-C7-F8", "value_degrees": 109.8}
{"angle": "C3-C9-C10", "value_degrees": 120.5}
{"angle": "C3-C9-C14", "value_degrees": 120.0}
{"angle": "C10-C9-C14", "value_degrees": 119.4}
{"angle": "C9-C10-C11", "value_degrees": 120.2}
{"angle": "C10-C11-C12", "value_degrees": 120.2}
{"angle": "C11-C12-C13", "value_degrees": 119.8}